**Interaction energies, computed (isolated molecules, molecules kept rigid in the shapes that they have in contact, zero with the same shapes far apart, from a machine-learned potential, ±0.1 kcal/mol)**

**C[P@@H]C=O and c1ccncc1 (pyridine), P···N**

distance (Å)  interaction energy (kcal/mol)
2.83          -2.0
3.03          -4.2
3.23          -4.7
3.43          -4.4
3.63          -3.8
3.93          -2.8
4.23          -2.0
4.73          -1.1
5.23          -0.6
6.23          -0.1
7.23          0.0
9.23          0.0

**C=CCN(C)C and c1cc[nH]c1 (pyrrole), N···H**

distance (Å)  interaction energy (kcal/mol)
1.56          -3.5
1.76          -7.7
1.96          -8.6
2.16          -8.1
2.36          -7.0
2.66          -5.3
2.96          -3.9
3.46          -2.3
3.96          -1.4
4.96          -0.6
5.96          -0.3
7.96          -0.1

**C#CC(C)(C)C and Nc1ccccc1 (aniline), C···H**

distance (Å)  interaction energy (kcal/mol)
2.09          -3.3
2.29          -4.9
2.49          -5.3
2.69          -5.1
2.89          -4.6
3.19          -3.7
3.49          -2.9
3.99          -1.9
4.49          -1.2
5.49          -0.5
6.49          -0.2
8.49          -0.1